Calculated positions (Å), relaxed molecules. Atoms in the order of the SMILES, hydrogens last

C=C[C@@H](OC(C)=O)S/C=C/SC

Positions:
C1 2.865 1.280 -2.774
C2 1.912 0.394 -2.494
C3 1.222 0.344 -1.174
O4 -0.185 0.232 -1.411
C5 -1.000 0.862 -0.535
C6 -2.431 0.516 -0.807
O7 -0.615 1.583 0.350
S8 1.817 -1.134 -0.279
C9 0.724 -1.074 1.094
C10 -0.276 -1.959 1.203
S11 -1.492 -2.030 2.440
C12 -1.108 -0.569 3.414
H13 3.368 1.274 -3.729
H14 3.168 2.026 -2.052
H15 1.610 -0.357 -3.212
H16 1.412 1.230 -0.575
H17 -3.076 1.243 -0.326
H18 -2.621 0.472 -1.875
H19 -2.624 -0.470 -0.384
H20 0.876 -0.281 1.812
H21 -0.397 -2.730 0.451
H22 -1.141 0.323 2.791
H23 -0.134 -0.665 3.887
H24 -1.875 -0.509 4.181

Bonds of each atom but hydrogen, with their lengths:
C1: C2 1.331, H13 1.079, H14 1.081
C2: C1 1.331, C3 1.490, H15 1.082
C3: C2 1.490, O4 1.431, S8 1.827, H16 1.086
O4: C3 1.431, C5 1.352
C5: O4 1.352, C6 1.497, O7 1.205
C6: C5 1.497, H17 1.084, H18 1.086, H19 1.090
O7: C5 1.205
S8: C3 1.827, C9 1.756
C9: S8 1.756, C10 1.340, H20 1.080
C10: C9 1.340, S11 1.736, H21 1.084
S11: C10 1.736, C12 1.797
C12: S11 1.797, H22 1.089, H23 1.087, H24 1.086

Double bonds: C1=C2, C5=O7, C9=C10

Angles: C1–C2–C3 123°, C2–C3–O4 108°, C2–C3–S8 108°, O4–C3–S8 110°, C3–O4–C5 117°, O4–C5–C6 111°, O4–C5–O7 124°, C6–C5–O7 125°, C3–S8–C9 99°, S8–C9–C10 120°, C9–C10–S11 127°, C10–S11–C12 102°

CC#C/C=C/C=C\[S@@](C)=O

Positions:
C1 1.889 2.511 -3.789
C2 1.753 1.898 -2.474
C3 1.633 1.394 -1.380
C4 1.532 0.809 -0.091
C5 0.390 0.303 0.417
C6 0.342 -0.275 1.742
C7 -0.729 -0.844 2.318
S8 -2.331 -0.933 1.563
C9 -2.346 -2.724 1.399
O10 -3.310 -0.604 2.624
H11 2.651 1.999 -4.374
H12 0.950 2.466 -4.336
H13 2.180 3.556 -3.696
H14 2.436 0.774 0.505
H15 -0.517 0.334 -0.172
H16 1.265 -0.244 2.313
H17 -0.706 -1.233 3.330
H18 -2.185 -3.166 2.381
H19 -1.571 -3.027 0.698
H20 -3.330 -2.995 1.023

Bonds of each atom but hydrogen, with their lengths:
C1: C2 1.457, H11 1.089, H12 1.088, H13 1.089
C2: C1 1.457, C3 1.210
C3: C2 1.210, C4 1.419
C4: C3 1.419, C5 1.348, H14 1.083
C5: C4 1.348, C6 1.446, H15 1.082
C6: C5 1.446, C7 1.343, H16 1.086
C7: C6 1.343, S8 1.773, H17 1.084
S8: C7 1.773, C9 1.799, O10 1.481
C9: S8 1.799, H18 1.089, H19 1.088, H20 1.088
O10: S8 1.481

Double bonds: C4=C5, C6=C7, S8=O10
Triple bond: C2#C3

Angles: C1–C2–C3 180°, C2–C3–C4 178°, C3–C4–C5 124°, C4–C5–C6 122°, C5–C6–C7 126°, C6–C7–S8 124°, C7–S8–C9 96°, C7–S8–O10 106°, C9–S8–O10 106°

COCC(=O)CCC(=O)OC(F)(F)F

Positions:
C1 2.411 -3.372 -0.743
O2 1.434 -2.364 -0.882
C3 0.734 -2.155 0.317
C4 -0.265 -1.033 0.153
O5 -1.164 -0.903 0.951
C6 -0.076 -0.089 -1.010
C7 -1.056 1.062 -0.946
C8 -0.766 1.955 0.222
O9 0.229 1.986 0.876
O10 -1.840 2.807 0.427
C11 -1.742 3.740 1.422
F12 -0.744 4.585 1.212
F13 -1.590 3.189 2.612
F14 -2.875 4.422 1.415
H15 2.901 -3.482 -1.705
H16 1.955 -4.324 -0.458
H17 3.153 -3.097 0.012
H18 0.197 -3.054 0.636
H19 1.418 -1.867 1.127
H20 0.956 0.260 -1.004
H21 -0.194 -0.660 -1.931
H22 -2.083 0.713 -0.860
H23 -0.995 1.678 -1.844

Bonds of each atom but hydrogen, with their lengths:
C1: O2 1.411, H15 1.085, H16 1.093, H17 1.094
O2: C1 1.411, C3 1.404
C3: O2 1.404, C4 1.511, H18 1.095, H19 1.099
C4: C3 1.511, O5 1.209, C6 1.510
O5: C4 1.209
C6: C4 1.510, C7 1.513, H20 1.089, H21 1.090
C7: C6 1.513, C8 1.499, H22 1.088, H23 1.091
C8: C7 1.499, O9 1.191, O10 1.386
O9: C8 1.191
O10: C8 1.386, C11 1.368
C11: O10 1.368, F12 1.324, F13 1.320, F14 1.322
F12: C11 1.324
F13: C11 1.320
F14: C11 1.322

Double bonds: C4=O5, C8=O9

Angles: C1–O2–C3 112°, O2–C3–C4 110°, C3–C4–O5 120°, C3–C4–C6 118°, O5–C4–C6 122°, C4–C6–C7 111°, C6–C7–C8 111°, C7–C8–O9 127°, C7–C8–O10 109°, O9–C8–O10 123°, C8–O10–C11 118°, O10–C11–F12 112°, O10–C11–F13 112°, O10–C11–F14 107°, F12–C11–F13 109°, F12–C11–F14 108°, F13–C11–F14 109°

NC[C@@H]1C(=O)NC(=O)[C@H]1[SiH3]

Positions:
N1 -1.271 1.997 0.286
C2 -0.091 1.522 1.003
C3 0.565 0.390 0.226
C4 0.932 0.840 -1.182
O5 1.475 1.871 -1.495
N6 0.527 -0.149 -2.051
C7 -0.205 -1.170 -1.459
O8 -0.655 -2.119 -2.048
C9 -0.320 -0.848 0.012
Si10 0.109 -2.324 1.095
H11 -1.869 2.531 0.899
H12 -0.991 2.617 -0.462
H13 0.655 2.301 1.179
H14 -0.405 1.138 1.974
H15 1.509 0.133 0.716
H16 0.685 -0.105 -3.045
H17 -1.366 -0.572 0.179
H18 0.121 -1.854 2.496
H19 -0.869 -3.411 0.941
H20 1.463 -2.789 0.737

Bonds of each atom but hydrogen, with their lengths:
N1: C2 1.460, H11 1.009, H12 1.011
C2: N1 1.460, C3 1.522, H13 1.093, H14 1.090
C3: C2 1.522, C4 1.523, C9 1.537, H15 1.094
C4: C3 1.523, O5 1.207, N6 1.377
O5: C4 1.207
N6: C4 1.377, C7 1.389, H16 1.007
C7: N6 1.389, O8 1.204, C9 1.510
O8: C7 1.204
C9: C3 1.537, C7 1.510, Si10 1.880, H17 1.095
Si10: C9 1.880, H18 1.478, H19 1.470, H20 1.476

Double bonds: C4=O5, C7=O8

Angles: N1–C2–C3 110°, C2–C3–C4 111°, C2–C3–C9 115°, C4–C3–C9 104°, C3–C4–O5 127°, C3–C4–N6 107°, O5–C4–N6 126°, C4–N6–C7 114°, N6–C7–O8 125°, N6–C7–C9 107°, O8–C7–C9 128°, C3–C9–C7 105°, C3–C9–Si10 115°, C7–C9–Si10 112°